Geometry and vibrations of C1CC(C[C@H]2C[C@H]3CCNC[C@@H]3N2)CCN1, C13H25N3, computed (gas phase, Å, at the energy minimum)

41
C13H25N3
C -1.46 -3.15 2.55
H 3.57 1.48 -0.58
H -1.28 0.28 -2.74
H -2.49 -0.91 4.79
H -0.60 -1.29 -1.10
H 1.52 -0.98 -0.79
H -1.05 1.10 0.72
H -3.00 -0.24 2.49
H -1.60 0.67 3.07
C -0.40 -0.26 -0.79
H -0.82 -1.27 4.34
H -2.33 0.08 0.08
C 3.05 0.99 -1.41
H 0.32 3.12 -2.83
C -1.95 -0.33 2.79
C 1.55 1.00 -1.16
N 3.31 1.64 -2.70
C -0.63 0.71 -1.97
C -1.54 -2.29 1.30
H 1.14 0.21 -3.09
H 2.48 3.49 -2.05
H 1.28 1.89 -0.59
C 0.77 1.04 -2.47
C 2.46 2.81 -2.91
H -0.07 -0.85 1.89
H 2.85 3.37 -3.76
H -2.32 -3.20 4.40
C 1.02 2.36 -3.19
H 3.41 -0.04 -1.47
H -0.41 -3.21 2.87
N -2.31 -2.59 3.59
H -1.80 -4.17 2.33
H 0.85 2.24 -4.26
H -2.57 -2.30 0.93
C -1.86 -1.26 3.98
C -1.13 -0.85 1.61
H 4.28 1.90 -2.77
H -1.12 1.62 -1.61
C -1.28 0.08 0.41
H -0.90 -2.72 0.53
N 1.04 -0.16 -0.43

Harmonic vibrations (cm^-1): 21, 29, 54, 100, 107, 145, 172, 235, 250, 280, 288, 323, 346, 377, 411, 445, 461, 474, 486, 507, 535, 587, 627, 667, 762, 799, 808, 822, 825, 850, 873, 884, 908, 910, 924, 931, 965, 980, 999, 1008, 1015, 1041, 1071, 1073, 1095, 1108, 1118, 1126, 1146, 1150, 1153, 1163, 1171, 1176, 1183, 1199, 1210, 1230, 1236, 1258, 1272, 1291, 1296, 1306, 1311, 1323, 1330, 1337, 1343, 1347, 1358, 1362, 1374, 1387, 1391, 1404, 1408, 1410, 1419, 1430, 1467, 1472, 1476, 1483, 1488, 1489, 1492, 1501, 1504, 1513, 1514, 1521, 2930, 2932, 2946, 2981, 2993, 2998, 3016, 3020, 3025, 3027, 3034, 3039, 3040, 3044, 3059, 3072, 3078, 3078, 3079, 3084, 3098, 3102, 3505, 3532, 3550
Zero-point energy: 1001.1 kJ/mol
Entropy at 298.15 K (vibrations below 60 cm^-1 counted as 60): 505.9 J/(mol K)
Rotational constants (GHz): 1.522, 0.203, 0.198